Computed positions (Å), relaxed positions (Å), forces (eV/Å, ±0.009) and work on the way back, half of force times distance (eV), distorted molecules. Atoms in the order of the SMILES, hydrogens last

# C=C/C=C(\CC(C)=O)C(=O)O

atom,x (Å),y (Å),z (Å),x0 (Å),y0 (Å),z0 (Å),Fx (eV/Å),Fy (eV/Å),Fz (eV/Å),work (eV)
C1,0.101,-0.045,-3.404,0.103,-0.005,-3.444,1.683,0.725,-3.178,0.080
C2,0.253,-0.210,-2.115,0.295,-0.289,-2.147,4.311,-3.022,1.125,0.192
C3,-0.744,-0.186,-1.136,-0.766,-0.143,-1.173,-3.786,2.914,-5.248,0.201
C4,-0.609,-0.373,0.110,-0.660,-0.445,0.138,0.411,-1.731,6.383,0.141
C5,0.653,-1.040,0.818,0.593,-0.996,0.769,-0.636,1.974,-2.609,0.126
C6,1.645,0.121,0.947,1.628,0.101,0.969,1.177,-1.195,0.143,0.004
C7,1.411,1.086,2.082,1.375,1.076,2.085,0.636,0.830,-0.688,-0.017
O8,2.595,0.191,0.178,2.600,0.177,0.249,-0.815,0.321,0.630,0.018
C9,-1.789,-0.155,1.077,-1.800,-0.215,1.051,1.384,-1.906,-2.510,0.082
O10,-1.751,-0.478,2.228,-1.755,-0.391,2.246,-0.296,0.701,0.876,0.039
O11,-2.897,0.134,0.376,-2.918,0.226,0.439,-2.789,1.357,3.732,0.209
H12,0.928,-0.073,-4.215,0.897,-0.114,-4.166,-1.221,-0.256,1.914,0.071
H13,-0.808,0.286,-3.818,-0.857,0.342,-3.803,-1.217,0.312,-0.258,0.037
H14,1.255,-0.664,-1.742,1.268,-0.615,-1.804,-1.484,1.238,-0.759,0.044
H15,-1.741,0.227,-1.607,-1.713,0.236,-1.536,1.704,-0.848,1.441,0.071
H16,1.059,-1.849,0.196,1.036,-1.761,0.136,-0.042,0.461,0.151,0.016
H17,0.300,-1.417,1.724,0.331,-1.427,1.735,-0.351,-0.448,1.581,0.005
H18,1.423,0.629,3.052,1.463,0.554,3.039,0.334,-0.609,0.412,0.027
H19,2.117,1.937,2.050,2.093,1.888,2.039,-0.371,-0.600,-0.056,0.019
H20,0.410,1.451,2.010,0.357,1.461,2.035,-0.756,0.467,-0.189,0.020
H21,-3.606,0.306,1.168,-3.571,0.338,1.141,2.123,-0.687,-2.893,0.065

Sum of the work: 1.452 eV. Energy above the relaxed shape: 1.518 eV

# CP(C)/C=N\C(=O)CC1CC1

atom,x (Å),y (Å),z (Å),x0 (Å),y0 (Å),z0 (Å),Fx (eV/Å),Fy (eV/Å),Fz (eV/Å),work (eV)
C1,3.219,0.877,1.403,3.302,0.664,1.362,-4.749,-12.214,7.898,0.942
P2,1.443,0.653,0.835,1.534,0.648,0.870,1.516,2.268,0.670,0.075
C3,1.136,2.463,1.004,1.130,2.432,1.059,9.138,-2.917,5.942,0.181
C4,1.755,0.654,-0.986,1.777,0.615,-0.956,-4.176,-1.635,-0.769,-0.026
N5,0.675,0.396,-1.764,0.847,0.492,-1.816,6.253,1.202,1.268,0.562
C6,-0.633,0.359,-1.339,-0.495,0.395,-1.393,2.676,1.288,-2.226,0.268
O7,-1.163,1.419,-1.212,-1.148,1.373,-1.117,-2.286,0.815,1.118,0.017
C8,-1.041,-0.999,-1.503,-1.040,-1.012,-1.434,-4.280,-2.037,0.638,0.033
C9,-2.394,-1.211,-0.776,-2.382,-1.130,-0.777,1.229,0.606,-1.808,0.033
C10,-2.468,-1.381,0.683,-2.438,-1.313,0.710,1.747,2.304,3.092,0.146
C11,-2.779,-2.523,-0.262,-2.791,-2.457,-0.205,5.206,2.189,0.767,0.063
H12,3.446,0.875,2.616,3.367,0.866,2.431,-0.952,0.498,-3.311,0.342
H13,3.675,1.472,0.885,3.869,1.426,0.826,5.411,6.382,-5.506,0.541
H14,3.483,-0.413,1.195,3.748,-0.313,1.177,0.320,3.798,0.279,0.230
H15,1.062,2.788,2.031,1.100,2.666,2.123,-0.091,-0.672,0.815,0.077
H16,0.362,2.663,0.656,0.151,2.615,0.625,-12.885,2.740,-5.498,1.379
H17,1.696,3.265,0.651,1.869,3.071,0.573,2.404,0.565,-1.371,0.207
H18,2.778,0.623,-1.332,2.796,0.683,-1.340,-0.063,0.150,-0.736,0.007
H19,-0.344,-1.573,-1.053,-0.314,-1.670,-0.948,2.492,-1.685,2.580,0.255
H20,-0.862,-1.547,-2.448,-1.071,-1.317,-2.483,-1.045,1.372,-0.504,0.276
H21,-3.065,-0.513,-1.169,-3.162,-0.524,-1.213,-1.493,0.404,-0.622,0.084
H22,-3.239,-0.741,1.335,-3.237,-0.832,1.250,1.347,-1.925,-1.907,0.170
H23,-1.443,-1.284,1.203,-1.495,-1.361,1.236,-1.651,-0.656,-0.772,0.055
H24,-2.092,-3.315,-0.284,-2.087,-3.273,-0.283,0.969,-0.752,-0.152,-0.013
H25,-3.669,-2.800,-0.124,-3.828,-2.746,-0.277,-7.033,-2.088,0.113,0.494

Sum of the work: 6.396 eV. Energy above the relaxed shape: 6.159 eV

# O=C(/C=C\[C@@H](O)c1ccc([N+](=O)[O-])cc1)CCl

atom,x (Å),y (Å),z (Å),x0 (Å),y0 (Å),z0 (Å),Fx (eV/Å),Fy (eV/Å),Fz (eV/Å),work (eV)
O1,-2.471,1.191,2.067,-2.614,1.068,2.190,-2.699,-6.396,0.536,0.619
C2,-2.812,-0.148,2.096,-2.830,-0.131,2.135,5.855,6.486,-0.894,-0.015
C3,-1.772,-1.157,1.870,-1.798,-1.126,1.795,2.932,-0.490,-3.410,0.082
C4,-0.576,-0.849,1.019,-0.670,-0.828,1.135,-14.836,8.181,6.379,1.153
C5,-0.567,0.584,0.630,-0.299,0.550,0.623,11.799,-1.954,3.553,1.602
O6,-0.002,1.508,1.721,0.136,1.377,1.683,7.876,-3.612,-9.422,0.959
C7,0.737,0.392,-0.269,0.790,0.457,-0.414,2.095,2.248,-4.662,0.467
C8,2.232,0.928,-0.123,2.076,0.921,-0.156,-8.461,-3.999,-3.640,0.734
C9,3.020,0.837,-1.205,3.069,0.806,-1.122,3.268,1.952,4.618,0.241
C10,2.896,0.166,-2.288,2.749,0.229,-2.340,-8.192,-3.606,-4.662,0.610
N11,3.836,0.082,-3.321,3.791,0.116,-3.368,4.129,2.868,9.805,-0.275
O12,4.986,0.303,-3.069,4.911,0.513,-3.085,3.277,1.247,2.092,-0.009
O13,3.523,-0.238,-4.312,3.474,-0.369,-4.444,-5.431,-4.384,-13.581,1.317
C14,1.457,-0.342,-2.694,1.476,-0.239,-2.626,2.305,3.539,7.201,0.449
C15,0.438,-0.087,-1.638,0.499,-0.123,-1.649,-0.409,-2.367,-0.839,0.035
C16,-4.077,-0.603,2.381,-4.214,-0.631,2.496,-8.879,1.182,5.527,0.909
Cl17,-4.804,-1.801,1.421,-4.767,-1.931,1.418,-0.064,-2.013,-1.518,0.132
H18,-2.008,-2.247,1.978,-1.993,-2.149,2.090,0.144,1.163,0.485,0.085
H19,0.020,-1.508,0.949,0.042,-1.625,0.950,8.294,-8.276,-1.629,0.575
H20,-1.305,0.967,0.163,-1.183,0.991,0.150,-5.065,2.425,-3.060,-0.260
H21,-0.605,1.652,2.263,-0.663,1.569,2.189,-8.765,1.855,7.420,-0.097
H22,2.207,1.311,0.762,2.291,1.380,0.797,1.604,2.834,4.988,0.252
H23,3.992,1.178,-1.004,4.073,1.159,-0.947,1.457,0.798,-0.080,0.049
H24,1.307,-0.706,-3.623,1.269,-0.676,-3.590,-0.739,-1.205,-2.609,-0.047
H25,-0.704,-0.577,-1.861,-0.504,-0.478,-1.854,3.192,1.691,0.573,0.405
H26,-5.117,0.109,2.506,-4.912,0.197,2.433,3.610,-0.400,-0.852,0.384
H27,-4.305,-0.918,3.533,-4.201,-1.027,3.510,1.697,0.231,-2.317,0.102

Sum of the work: 10.458 eV. Energy above the relaxed shape: 10.663 eV

# C[S@@](=O)c1ncccc1C1CC1

atom,x (Å),y (Å),z (Å),x0 (Å),y0 (Å),z0 (Å),Fx (eV/Å),Fy (eV/Å),Fz (eV/Å),work (eV)
C1,3.219,-0.921,-0.392,3.219,-0.934,-0.402,-0.900,-0.438,-0.797,0.007
S2,1.479,-1.189,-0.817,1.494,-1.207,-0.790,0.524,-0.631,0.706,0.019
O3,1.099,-2.460,-0.116,1.094,-2.458,-0.095,-0.016,0.495,-0.377,-0.003
C4,0.823,0.169,0.161,0.808,0.174,0.163,-1.011,0.324,0.046,0.008
N5,1.640,1.131,0.559,1.637,1.120,0.581,-0.311,-0.906,-0.300,0.002
C6,1.084,2.122,1.256,1.117,2.139,1.273,2.360,1.489,0.615,0.057
C7,-0.217,2.245,1.574,-0.233,2.234,1.572,-1.364,-2.574,-1.374,0.026
C8,-1.083,1.228,1.094,-1.087,1.240,1.111,-0.289,1.177,0.842,0.015
C9,-0.601,0.177,0.380,-0.581,0.177,0.372,1.811,-0.252,-0.641,0.021
C10,-1.456,-0.872,-0.184,-1.457,-0.892,-0.178,0.726,-0.769,0.598,0.009
C11,-2.794,-0.557,-0.675,-2.824,-0.556,-0.694,-2.182,2.202,0.272,0.031
C12,-1.762,-0.901,-1.651,-1.731,-0.925,-1.658,0.311,-1.654,-0.270,0.026
H13,3.345,-0.933,0.661,3.348,-0.935,0.677,0.019,0.082,0.874,0.007
H14,3.544,-0.022,-0.847,3.546,0.011,-0.827,0.329,0.944,-0.221,0.014
H15,3.717,-1.746,-0.853,3.740,-1.771,-0.859,0.319,-0.611,-0.221,0.012
H16,1.813,2.875,1.608,1.815,2.899,1.598,-0.507,-0.354,-0.261,-0.003
H17,-0.602,3.031,2.112,-0.606,3.069,2.147,-0.589,1.665,1.147,0.053
H18,-2.149,1.264,1.291,-2.148,1.286,1.315,0.083,0.125,0.033,0.002
H19,-1.280,-1.846,0.256,-1.327,-1.861,0.282,-0.158,0.007,-0.017,0.003
H20,-3.134,0.521,-0.665,-3.133,0.479,-0.675,0.526,-1.331,0.077,0.028
H21,-3.605,-1.227,-0.471,-3.615,-1.269,-0.521,-0.128,-0.318,-0.045,0.008
H22,-1.789,-1.872,-2.131,-1.764,-1.891,-2.136,-0.007,0.055,0.149,-0.001
H23,-1.330,-0.162,-2.243,-1.311,-0.130,-2.256,0.458,1.273,-0.837,0.030

Sum of the work: 0.371 eV. Energy above the relaxed shape: 0.368 eV

# CS(=O)(=O)[C@@H](CN)CBr

atom,x (Å),y (Å),z (Å),x0 (Å),y0 (Å),z0 (Å),Fx (eV/Å),Fy (eV/Å),Fz (eV/Å),work (eV)
C1,1.070,0.324,1.804,1.077,0.338,1.784,1.258,1.511,0.262,0.012
S2,1.593,-0.450,0.349,1.570,-0.443,0.281,-1.392,0.292,-2.291,0.095
O3,2.683,0.262,-0.234,2.691,0.284,-0.248,0.732,0.455,0.212,0.006
O4,1.701,-1.857,0.542,1.681,-1.852,0.528,0.007,-0.599,0.474,-0.005
C5,0.196,-0.188,-0.861,0.217,-0.220,-0.887,1.681,-1.571,-0.972,0.055
C6,-1.022,-1.026,-0.489,-1.029,-1.022,-0.518,-0.164,0.535,-0.975,0.016
N7,-1.806,-0.323,0.512,-1.828,-0.341,0.500,-1.700,0.124,0.268,0.016
C8,-0.024,1.281,-1.119,-0.019,1.259,-1.112,0.978,0.167,0.318,0.002
Br9,-1.297,1.533,-2.537,-1.314,1.545,-2.540,-0.179,0.137,-0.275,0.003
H10,0.121,-0.065,2.084,0.108,-0.052,2.083,-0.651,-0.209,0.305,0.003
H11,1.054,1.433,1.617,1.040,1.412,1.635,-0.110,-1.163,0.249,0.015
H12,1.880,0.092,2.508,1.854,0.083,2.501,-0.372,0.104,0.085,0.004
H13,0.685,-0.674,-1.798,0.667,-0.657,-1.783,-0.673,0.788,1.471,0.024
H14,-1.579,-1.212,-1.425,-1.583,-1.206,-1.442,0.131,0.024,0.330,-0.003
H15,-0.699,-1.993,-0.115,-0.705,-1.985,-0.130,0.090,0.038,0.142,-0.001
H16,-2.461,0.363,0.074,-2.421,0.356,0.064,0.978,-0.700,0.286,0.021
H17,-2.449,-1.002,0.932,-2.447,-1.003,0.945,0.365,0.358,-0.008,0.000
H18,-0.433,1.761,-0.242,-0.446,1.738,-0.237,-0.203,0.158,0.094,0.000
H19,0.928,1.789,-1.389,0.888,1.765,-1.420,-0.775,-0.449,0.027,0.020

Sum of the work: 0.283 eV. Energy above the relaxed shape: 0.286 eV